# Bond lengths and angles, calculated (isolated molecules, atoms numbered as in the SMILES, hydrogens last)

## COC[P@@](C)[C@H]1CCCCCO1

| bond | length (Å) |
| --- | --- |
| C1-O2 | 1.412 |
| O2-C3 | 1.414 |
| C3-P4 | 1.858 |
| P4-C5 | 1.837 |
| P4-C6 | 1.859 |
| C6-C7 | 1.524 |
| C7-C8 | 1.527 |
| C8-C9 | 1.529 |
| C9-C10 | 1.529 |
| C10-C11 | 1.526 |
| C11-O12 | 1.419 |
| O12-C6 | 1.422 |

| angle | value (degrees) |
| --- | --- |
| C1-O2-C3 | 112.4 |
| O2-C3-P4 | 112.4 |
| C3-P4-C5 | 97.1 |
| C3-P4-C6 | 96.9 |
| C5-P4-C6 | 100.5 |
| P4-C6-C7 | 111.7 |
| P4-C6-O12 | 111.0 |
| C7-C6-O12 | 109.2 |
| C6-C7-C8 | 114.0 |
| C7-C8-C9 | 115.6 |
| C8-C9-C10 | 112.8 |
| C9-C10-C11 | 113.7 |
| C10-C11-O12 | 113.9 |
| C11-O12-C6 | 114.8 |

## COC[P@@](C)[C@@H]1CCO[C@H]1N(C)C

| bond | length (Å) |
| --- | --- |
| C1-O2 | 1.411 |
| O2-C3 | 1.414 |
| C3-P4 | 1.840 |
| P4-C5 | 1.836 |
| P4-C6 | 1.843 |
| C6-C7 | 1.528 |
| C7-C8 | 1.521 |
| C8-O9 | 1.422 |
| O9-C10 | 1.446 |
| C10-N11 | 1.435 |
| N11-C12 | 1.458 |
| N11-C13 | 1.456 |
| C10-C6 | 1.530 |

| angle | value (degrees) |
| --- | --- |
| C1-O2-C3 | 111.3 |
| O2-C3-P4 | 112.1 |
| C3-P4-C5 | 99.5 |
| C3-P4-C6 | 99.1 |
| C5-P4-C6 | 99.3 |
| P4-C6-C7 | 113.7 |
| P4-C6-C10 | 112.8 |
| C7-C6-C10 | 102.0 |
| C6-C7-C8 | 101.0 |
| C7-C8-O9 | 105.4 |
| C8-O9-C10 | 109.9 |
| O9-C10-N11 | 112.5 |
| O9-C10-C6 | 105.9 |
| N11-C10-C6 | 115.3 |

## COC[P@@](C)[C@H]1CCO[C@@H]1N(C)C

| bond | length (Å) |
| --- | --- |
| C1-O2 | 1.411 |
| O2-C3 | 1.412 |
| C3-P4 | 1.843 |
| P4-C5 | 1.835 |
| P4-C6 | 1.847 |
| C6-C7 | 1.535 |
| C7-C8 | 1.522 |
| C8-O9 | 1.416 |
| O9-C10 | 1.436 |
| C10-N11 | 1.431 |
| N11-C12 | 1.456 |
| N11-C13 | 1.456 |
| C10-C6 | 1.548 |

| angle | value (degrees) |
| --- | --- |
| C1-O2-C3 | 111.5 |
| O2-C3-P4 | 112.6 |
| C3-P4-C5 | 99.3 |
| C3-P4-C6 | 99.4 |
| C5-P4-C6 | 99.7 |
| P4-C6-C7 | 111.7 |
| P4-C6-C10 | 109.9 |
| C7-C6-C10 | 104.2 |
| C6-C7-C8 | 102.2 |
| C7-C8-O9 | 104.6 |
| C8-O9-C10 | 107.5 |
| O9-C10-N11 | 111.6 |
| O9-C10-C6 | 106.2 |
| N11-C10-C6 | 114.4 |

## COC[P@@](C)[C@H]1CCO[C@H]1N(C)C

| bond | length (Å) |
| --- | --- |
| C1-O2 | 1.410 |
| O2-C3 | 1.413 |
| C3-P4 | 1.845 |
| P4-C5 | 1.834 |
| P4-C6 | 1.844 |
| C6-C7 | 1.528 |
| C7-C8 | 1.522 |
| C8-O9 | 1.423 |
| O9-C10 | 1.438 |
| C10-N11 | 1.439 |
| N11-C12 | 1.457 |
| N11-C13 | 1.457 |
| C10-C6 | 1.538 |

| angle | value (degrees) |
| --- | --- |
| C1-O2-C3 | 111.5 |
| O2-C3-P4 | 113.1 |
| C3-P4-C5 | 99.2 |
| C3-P4-C6 | 97.8 |
| C5-P4-C6 | 99.7 |
| P4-C6-C7 | 115.6 |
| P4-C6-C10 | 114.7 |
| C7-C6-C10 | 103.8 |
| C6-C7-C8 | 101.0 |
| C7-C8-O9 | 106.2 |
| C8-O9-C10 | 110.7 |
| O9-C10-N11 | 112.0 |
| O9-C10-C6 | 105.4 |
| N11-C10-C6 | 115.9 |

## COC[P@@](C)[C@@H]1CO1

| bond | length (Å) |
| --- | --- |
| C1-O2 | 1.413 |
| O2-C3 | 1.412 |
| C3-P4 | 1.858 |
| P4-C5 | 1.838 |
| P4-C6 | 1.832 |
| C6-C7 | 1.464 |
| C7-O8 | 1.432 |
| O8-C6 | 1.438 |

| angle | value (degrees) |
| --- | --- |
| C1-O2-C3 | 112.4 |
| O2-C3-P4 | 113.5 |
| C3-P4-C5 | 97.1 |
| C3-P4-C6 | 99.2 |
| C5-P4-C6 | 98.1 |
| P4-C6-C7 | 122.9 |
| P4-C6-O8 | 119.3 |
| C7-C6-O8 | 59.1 |
| C6-C7-O8 | 59.5 |
| C7-O8-C6 | 61.4 |

## COC[P@@](C)[C@H]1CO1

| bond | length (Å) |
| --- | --- |
| C1-O2 | 1.411 |
| O2-C3 | 1.412 |
| C3-P4 | 1.843 |
| P4-C5 | 1.834 |
| P4-C6 | 1.826 |
| C6-C7 | 1.466 |
| C7-O8 | 1.424 |
| O8-C6 | 1.440 |

| angle | value (degrees) |
| --- | --- |
| C1-O2-C3 | 111.4 |
| O2-C3-P4 | 112.7 |
| C3-P4-C5 | 99.8 |
| C3-P4-C6 | 98.0 |
| C5-P4-C6 | 98.9 |
| P4-C6-C7 | 119.5 |
| P4-C6-O8 | 114.0 |
| C7-C6-O8 | 58.7 |
| C6-C7-O8 | 59.7 |
| C7-O8-C6 | 61.6 |